# Calculated geometry and vibrations (isolated molecules, Å, at the energy minimum)

## N#C/C(CCC(=O)O)=N\O, C5H6N2O3

16
N#C/C(CCC(=O)O)=N\O
C -1.78 1.39 1.42
H 0.86 0.74 1.88
O 0.78 0.65 -1.99
H 1.13 -1.38 0.44
H 0.76 1.67 0.40
H 2.44 -0.22 0.31
C -0.91 0.44 0.78
O -2.74 -0.68 0.24
H 1.48 -1.29 -2.93
C 0.56 0.69 0.83
C 1.37 -0.37 0.11
N -1.37 -0.61 0.19
C 1.19 -0.30 -1.38
O 1.59 -1.43 -1.99
H -2.93 -1.48 -0.25
N -2.43 2.19 1.95

Frequencies (harmonic, cm-1): 36, 50, 74, 142, 209, 228, 275, 288, 343, 430, 441, 520, 548, 608, 633, 643, 673, 772, 821, 951, 988, 1051, 1072, 1168, 1202, 1231, 1274, 1327, 1394, 1422, 1439, 1466, 1472, 1679, 1822, 2279, 3058, 3069, 3101, 3133, 3773, 3835
Zero-point energy: 305 kJ/mol
Entropy at 298.15 K (vibrations below 60 cm^-1 counted as 60): 418.5 J/(mol K)
Rotational constants (GHz): 2.496, 0.782, 0.692

## N#C/C(CCO)=N/O, C4H6N2O2

14
N#C/C(CCO)=N/O
N -2.10 -0.15 0.53
C -0.85 -1.28 -1.01
H 1.39 -0.03 -1.45
C 0.19 0.73 0.16
H 0.29 0.90 1.23
O -2.14 0.92 1.41
H -3.01 0.85 1.80
C -0.96 -0.21 -0.05
O 1.83 -0.95 0.36
H 2.26 0.97 -0.28
C 1.49 0.21 -0.39
H 2.35 -1.54 -0.19
N -0.68 -2.10 -1.82
H -0.06 1.69 -0.29

Frequencies (harmonic, cm-1): 30, 99, 155, 169, 203, 232, 299, 403, 468, 494, 555, 558, 610, 751, 886, 977, 1021, 1056, 1104, 1196, 1261, 1285, 1317, 1370, 1407, 1455, 1461, 1531, 1665, 2283, 3031, 3056, 3074, 3112, 3832, 3868
Zero-point energy: 277 kJ/mol
Entropy at 298.15 K (vibrations below 60 cm^-1 counted as 60): 384.3 J/(mol K)
Rotational constants (GHz): 2.689, 1.663, 1.142

## N#C/C(CO)=N/O, C3H4N2O2

11
N#C/C(CO)=N/O
N 1.21 0.32 0.70
C 0.01 -0.13 0.66
C -0.92 -0.00 -0.53
H 2.43 1.26 -0.35
O 1.53 0.96 -0.50
H -1.87 -0.46 -0.29
H 0.40 -0.23 -1.91
N -0.87 -1.33 2.77
C -0.43 -0.79 1.84
H -1.08 1.06 -0.72
O -0.42 -0.66 -1.67

Frequencies (harmonic, cm-1): 95, 171, 198, 249, 326, 430, 452, 490, 529, 560, 624, 843, 959, 1012, 1095, 1193, 1278, 1379, 1397, 1449, 1501, 1662, 2283, 3036, 3141, 3826, 3834
Zero-point energy: 203 kJ/mol
Entropy at 298.15 K (vibrations below 60 cm^-1 counted as 60): 347.0 J/(mol K)
Rotational constants (GHz): 4.279, 2.049, 1.469

## N#C/C(CO)=N\O, C3H4N2O2

11
N#C/C(CO)=N\O
C -0.92 1.43 -0.25
H 0.62 -0.40 -2.88
H 1.09 -1.67 0.47
H 0.55 0.47 1.91
N 0.39 -0.41 -1.04
N -1.55 2.40 -0.33
C 0.03 -0.30 1.32
C -0.16 0.23 -0.07
H -0.95 -0.44 1.78
O 0.16 0.18 -2.26
O 0.74 -1.50 1.36

Frequencies (harmonic, cm-1): 66, 142, 180, 220, 271, 290, 399, 432, 503, 617, 655, 814, 1028, 1052, 1112, 1225, 1270, 1325, 1414, 1465, 1515, 1687, 2280, 3020, 3063, 3787, 3829
Zero-point energy: 201 kJ/mol
Entropy at 298.15 K (vibrations below 60 cm^-1 counted as 60): 358.5 J/(mol K)
Rotational constants (GHz): 3.839, 2.174, 1.400

## N#C/C(C[SiH3])=N/O, C3H6N2OSi

13
N#C/C(C[SiH3])=N/O
N 1.53 1.07 0.37
O 1.15 0.92 1.70
H -0.52 -2.16 -1.12
H -2.28 -1.91 0.52
C -0.81 0.34 -0.01
H 1.95 1.17 2.17
N 1.03 0.95 -2.96
H -1.08 0.80 0.94
Si -0.90 -1.54 0.17
H 0.03 -1.98 1.22
H -1.53 0.65 -0.77
C 0.55 0.79 -0.41
C 0.86 0.90 -1.81

Frequencies (harmonic, cm-1): 53, 107, 122, 180, 220, 317, 410, 483, 511, 538, 557, 585, 608, 772, 823, 885, 937, 962, 969, 1012, 1125, 1191, 1281, 1408, 1453, 1660, 2264, 2271, 2281, 2284, 3070, 3135, 3833
Zero-point energy: 229 kJ/mol
Entropy at 298.15 K (vibrations below 60 cm^-1 counted as 60): 379.1 J/(mol K)
Rotational constants (GHz): 2.417, 1.795, 1.133

## N#C/C(C[SiH3])=N\O, C3H6N2OSi

13
N#C/C(C[SiH3])=N\O
H -0.35 -2.43 -0.56
H -0.13 0.32 -1.86
Si -1.37 -1.36 -0.56
C -0.54 0.31 -0.85
H -1.29 1.10 -0.77
O 1.45 1.56 1.90
H -2.06 -1.33 0.75
C 1.79 -0.12 0.01
N 0.35 1.45 1.07
C 0.55 0.60 0.13
H -2.35 -1.60 -1.64
N 2.77 -0.73 -0.15
H 1.17 2.23 2.54

Frequencies (harmonic, cm-1): 49, 110, 117, 164, 269, 293, 313, 431, 462, 520, 550, 634, 707, 767, 771, 860, 939, 962, 968, 1017, 1144, 1207, 1280, 1402, 1449, 1661, 2263, 2271, 2274, 2276, 3054, 3118, 3835
Zero-point energy: 228 kJ/mol
Entropy at 298.15 K (vibrations below 60 cm^-1 counted as 60): 381.5 J/(mol K)
Rotational constants (GHz): 3.236, 1.405, 1.093